# Conformers, computed (isolated molecules, atoms numbered as in the SMILES, hydrogens last, ±0.4 kJ/mol)

## C=CC[C@@H]1C=C[C@H]([Si](C)(C)C)C=C1

conformer: shape | energy above the lowest (kJ/mol)
- 1: C1-C2-C3-C4 -119°; C2-C3-C4-C5 -171°; C6-C7-Si8-C9 57° | 0.0
- 2: C1-C2-C3-C4 113°; C2-C3-C4-C5 -174°; C6-C7-Si8-C9 176° | 1.8
- 3: C1-C2-C3-C4 -121°; C2-C3-C4-C5 62°; C6-C7-Si8-C9 56° | 3.1
- 4: C1-C2-C3-C4 8°; C2-C3-C4-C5 -166°; C6-C7-Si8-C9 -62° | 4.9

## CO[C@H]1CC[C@H](c2ccc(F)cc2)C1=O

- 1: C1-O2-C3-C4 163°; C5-C6-C7-C8 5° | 0.0
- 2: C1-O2-C3-C4 173°; C5-C6-C7-C8 -9° | 0.6
- 3: C1-O2-C3-C4 174°; C5-C6-C7-C8 -106° | 4.3
- 4: C1-O2-C3-C4 74°; C5-C6-C7-C8 -175° | 6.4
- 5: C1-O2-C3-C4 -67°; C5-C6-C7-C8 -180° | 7.5

## CP(C)C/C=C\c1ccc(C(F)(F)F)cc1

- 1: C1-P2-C4-C5 -68°; P2-C4-C5-C6 -100°; C5-C6-C7-C8 -141°; C9-C10-C11-F12 -137° | 0.0
- 2: C1-P2-C4-C5 175°; P2-C4-C5-C6 -108°; C5-C6-C7-C8 130°; C9-C10-C11-F12 27° | 1.2
- 3: C1-P2-C4-C5 175°; P2-C4-C5-C6 -111°; C5-C6-C7-C8 -49°; C9-C10-C11-F12 -8° | 1.4
- 4: C1-P2-C4-C5 55°; P2-C4-C5-C6 -100°; C5-C6-C7-C8 -51°; C9-C10-C11-F12 142° | 2.7
- 5: C1-P2-C4-C5 48°; P2-C4-C5-C6 100°; C5-C6-C7-C8 49°; C9-C10-C11-F12 144° | 2.7

## C(=C/[C@]12CCCN[C@H]1OCCC2)/N1CC[C@H]2NCC[C@H]2C1

- 1: C1-C2-C3-C4 126°; C2-C1-N13-C14 -143°; C2 on C3 axial; C12 on C3 equatorial; O9 on C8 axial; C2 on C3 equatorial; C4 on C3 axial; N7 on C8 equatorial | 0.0
- 2: C1-C2-C3-C4 -25°; C2-C1-N13-C14 -82°; C2 on C3 axial; C12 on C3 equatorial; O9 on C8 axial; C2 on C3 equatorial; C4 on C3 axial; N7 on C8 equatorial | 5.7
- 3: C1-C2-C3-C4 -60°; C2-C1-N13-C14 -119°; C2 on C3 axial; C12 on C3 equatorial; O9 on C8 axial; C2 on C3 equatorial; C4 on C3 axial; N7 on C8 equatorial | 6.7
- 4: C1-C2-C3-C4 -147°; C2-C1-N13-C14 -73°; C2 on C3 axial; C12 on C3 equatorial; O9 on C8 axial; C2 on C3 equatorial; C4 on C3 axial; N7 on C8 equatorial | 17.0
- 5: C1-C2-C3-C4 134°; C2-C1-N13-C14 -152°; C2 on C3 axial; C12 on C3 equatorial; O9 on C8 axial; C2 on C3 equatorial; C4 on C3 axial; N7 on C8 equatorial | 20.0

## S=C(NS)NCCl

- 1: S1-C2-N3-S4 179°; C2-N3-S4-H9 -86°; S1-C2-N5-C6 3°; C2-N5-C6-Cl7 -176° | 0.0
- 2: S1-C2-N3-S4 178°; C2-N3-S4-H9 -86°; S1-C2-N5-C6 2°; C2-N5-C6-Cl7 176° | 0.2
- 3: S1-C2-N3-S4 -5°; C2-N3-S4-H9 58°; S1-C2-N5-C6 173°; C2-N5-C6-Cl7 77° | 9.4
- 4: S1-C2-N3-S4 -135°; C2-N3-S4-H9 61°; S1-C2-N5-C6 -143°; C2-N5-C6-Cl7 72° | 18.0
- 5: S1-C2-N3-S4 -3°; C2-N3-S4-H9 65°; S1-C2-N5-C6 4°; C2-N5-C6-Cl7 -175° | 20.6

## C=CCBc1ccc(C(F)(F)F)cc1

- 1: C1-C2-C3-B4 -85°; C2-C3-B4-C5 -84°; C3-B4-C5-C6 176°; C7-C8-C9-F10 -23° | 0.0
- 2: C1-C2-C3-B4 87°; C2-C3-B4-C5 -103°; C3-B4-C5-C6 173°; C7-C8-C9-F10 -146° | 0.1
- 3: C1-C2-C3-B4 -101°; C2-C3-B4-C5 107°; C3-B4-C5-C6 3°; C7-C8-C9-F10 13° | 0.3
- 4: C1-C2-C3-B4 -121°; C2-C3-B4-C5 144°; C3-B4-C5-C6 -4°; C7-C8-C9-F10 -21° | 0.4
- 5: C1-C2-C3-B4 -179°; C2-C3-B4-C5 -180°; C3-B4-C5-C6 -180°; C7-C8-C9-F10 -31° | 10.6